## Calculated enthalpies of isomers (isolated molecules, 298.15 K)

### C5H7ClO (±0.17 kcal/mol)

isomer: ΔH relative to the lowest isomer listed (kcal/mol)
- C=COC/C=C/Cl: 0.3
- C=COC/C=C\Cl: 0.0

### C6H12O2S (±0.4 kcal/mol)

- C=C[C@@H](CO)C[S@@](C)=O: 45.9
- COC/C=C\[C@@H](O)SC: 45.5
- C=CS(=O)(=O)CCCC: 35.7
- CO[C@@]1(C)COCSC1: 34.0
- COCC[C@@H](S)CC=O: 33.4
- CS[C@@H](CC=O)CCO: 25.4
- methylsulfonylcyclopentane, CS(=O)(=O)C1CCCC1: 16.6
- CCCOC(=O)CSC: 9.1
- CC(=O)OCCCCS: 6.0
- COC(=O)C(C)(C)CS: 5.8
- CC(=O)OCC(C)(C)S: 1.9
- CC(C)CSCC(=O)O: 0.0

### C6H5F2N (±0.19 kcal/mol)

- C#C/C=C\C=N/C(F)F: 4.3
- C#C/C=C/C=N\C(F)F: 3.9
- C#C/C=C\C=N\C(F)F: 0.2
- C#C/C=C/C=N/C(F)F: 0.0

### C6H12N2O (±0.4 kcal/mol)

- C=C[C@@H](N)N/C=C/CO: 33.7
- C=CN(C)CNC(C)=O: 7.0
- CCN(C)/C=C/C(N)=O: 0.0

### C8H17BO2 (±0.5 kcal/mol)

- OB(O)C1CCCCCCC1: 11.7
- CC[C@H]1CC[C@H](B(O)O)CC1: 0.0

### C10H8 (±0.5 kcal/mol)

- C#C[C@H]1C=C[C@H](C#C)C=C1: 27.7
- C#C[C@@H]1C=CC2=CC=C[C@H]21: 0.0

### C14H29N3 (±0.3 kcal/mol)

- C1CC[C@@H](NC[C@@H]2CCCCNC2)CCNC1: 2.6
- C1CC[C@@H](NC[C@H]2CCCCNC2)CCNC1: 0.0

### C6H9Cl (±0.17 kcal/mol)

- C=C(C)/C=C(\C)Cl: 0.6
- C=C(C)/C=C(/C)Cl: 0.0